**Calculated deprotonation enthalpy by substituent (isolated molecules, 298.15 K, ±2 kJ/mol)**

substituent,molecule,product,deprotonation enthalpy (kJ/mol)
nitro,CC(=O)c1cccc([N+](=O)[O-])c1,[CH2-]C(=O)c1cccc([N+](=O)[O-])c1,1474
cyano,CC(=O)c1cccc(C#N)c1,[CH2-]C(=O)c1cccc(C#N)c1,1476
methylsulfonyl,CC(=O)c1cccc(S(C)(=O)=O)c1,[CH2-]C(=O)c1cccc(S(C)(=O)=O)c1,1478
formyl,CC(=O)c1cccc(C=O)c1,[CH2-]C(=O)c1cccc(C=O)c1,1487
trifluoromethyl,CC(=O)c1cccc(C(F)(F)F)c1,[CH2-]C(=O)c1cccc(C(F)(F)F)c1,1488
carbamoyl,CC(=O)c1cccc(C(N)=O)c1,[CH2-]C(=O)c1cccc(C(N)=O)c1,1489
acetyl,CC(=O)c1cccc(C(C)=O)c1,[CH2-]C(=O)c1cccc(C(C)=O)c1,1491
carboxy,CC(=O)c1cccc(C(=O)O)c1,[CH2-]C(=O)c1cccc(C(=O)O)c1,1494
bromo,CC(=O)c1cccc(Br)c1,[CH2-]C(=O)c1cccc(Br)c1,1496
chloro,CC(=O)c1cccc(Cl)c1,[CH2-]C(=O)c1cccc(Cl)c1,1497
acetoxy,CC(=O)Oc1cccc(C(C)=O)c1,[CH2-]C(=O)c1cccc(OC(C)=O)c1,1500
methoxycarbonyl,COC(=O)c1cccc(C(C)=O)c1,[CH2-]C(=O)c1cccc(C(=O)OC)c1,1500
acetamido,CC(=O)Nc1cccc(C(C)=O)c1,[CH2-]C(=O)c1cccc(NC(C)=O)c1,1501
fluoro,CC(=O)c1cccc(F)c1,[CH2-]C(=O)c1cccc(F)c1,1501
mercapto,CC(=O)c1cccc(S)c1,[CH2-]C(=O)c1cccc(S)c1,1503
ethynyl,C#Cc1cccc(C(C)=O)c1,C#Cc1cccc(C([CH2-])=O)c1,1503
hydroxymethyl,CC(=O)c1cccc(CO)c1,[CH2-]C(=O)c1cccc(CO)c1,1505
methylthio,CSc1cccc(C(C)=O)c1,[CH2-]C(=O)c1cccc(SC)c1,1507
phenyl,CC(=O)c1cccc(-c2ccccc2)c1,[CH2-]C(=O)c1cccc(-c2ccccc2)c1,1509
hydroxy,CC(=O)c1cccc(O)c1,[CH2-]C(=O)c1cccc(O)c1,1510
aminomethyl,CC(=O)c1cccc(CN)c1,[CH2-]C(=O)c1cccc(CN)c1,1511
vinyl,C=Cc1cccc(C(C)=O)c1,C=Cc1cccc(C([CH2-])=O)c1,1511
benzyl,CC(=O)c1cccc(Cc2ccccc2)c1,[CH2-]C(=O)c1cccc(Cc2ccccc2)c1,1513
methoxy,COc1cccc(C(C)=O)c1,[CH2-]C(=O)c1cccc(OC)c1,1515
tert-butyl,CC(=O)c1cccc(C(C)(C)C)c1,[CH2-]C(=O)c1cccc(C(C)(C)C)c1,1517
isopropyl,CC(=O)c1cccc(C(C)C)c1,[CH2-]C(=O)c1cccc(C(C)C)c1,1518
ethyl,CCc1cccc(C(C)=O)c1,[CH2-]C(=O)c1cccc(CC)c1,1520
cyclopropyl,CC(=O)c1cccc(C2CC2)c1,[CH2-]C(=O)c1cccc(C2CC2)c1,1520
methyl,CC(=O)c1cccc(C)c1,[CH2-]C(=O)c1cccc(C)c1,1521
amino,CC(=O)c1cccc(N)c1,[CH2-]C(=O)c1cccc(N)c1,1523
dimethylamino,CC(=O)c1cccc(N(C)C)c1,[CH2-]C(=O)c1cccc(N(C)C)c1,1525